Conformers (calculated, gas phase, atoms numbered as in the SMILES, hydrogens last, ±0.1 kcal/mol)

Cc1ccc(/C=C/C=C\C=C/C(C)(C)C)cc1

conformer: shape | energy above the lowest (kcal/mol)
1: C4-C5-C6-C7 0°; C6-C7-C8-C9 180°; C8-C9-C10-C11 -179°; C10-C11-C12-C13 179° | 0.00
2: C4-C5-C6-C7 177°; C6-C7-C8-C9 180°; C8-C9-C10-C11 -179°; C10-C11-C12-C13 180° | 0.04
3: C4-C5-C6-C7 0°; C6-C7-C8-C9 -175°; C8-C9-C10-C11 69°; C10-C11-C12-C13 128° | 2.84
4: C4-C5-C6-C7 -170°; C6-C7-C8-C9 -171°; C8-C9-C10-C11 67°; C10-C11-C12-C13 10° | 2.87

Cc1ccc(/C=C/C=C\C=C\C(C)(C)C)cc1

1: C4-C5-C6-C7 -14°; C6-C7-C8-C9 177°; C8-C9-C10-C11 -178°; C10-C11-C12-C13 -120° | 0.00
2: C4-C5-C6-C7 3°; C6-C7-C8-C9 -173°; C8-C9-C10-C11 41°; C10-C11-C12-C13 -123° | 2.67
3: C4-C5-C6-C7 6°; C6-C7-C8-C9 -172°; C8-C9-C10-C11 41°; C10-C11-C12-C13 -125° | 2.70
4: C4-C5-C6-C7 -4°; C6-C7-C8-C9 174°; C8-C9-C10-C11 -41°; C10-C11-C12-C13 1° | 2.73
5: C4-C5-C6-C7 15°; C6-C7-C8-C9 39°; C8-C9-C10-C11 -175°; C10-C11-C12-C13 -3° | 3.25

CC(=O)OOC(=O)C[S@@](C)=O

1: C1-C2-O4-O5 -178°; C2-O4-O5-C6 77°; O4-O5-C6-O7 0°; O5-C6-C8-S9 73°; C6-C8-S9-C10 57° | 0.00
2: C1-C2-O4-O5 -178°; C2-O4-O5-C6 -81°; O4-O5-C6-O7 3°; O5-C6-C8-S9 -114°; C6-C8-S9-C10 68° | 0.09
3: C1-C2-O4-O5 -178°; C2-O4-O5-C6 80°; O4-O5-C6-O7 -1°; O5-C6-C8-S9 -103°; C6-C8-S9-C10 -66° | 1.25
4: C1-C2-O4-O5 -179°; C2-O4-O5-C6 -79°; O4-O5-C6-O7 3°; O5-C6-C8-S9 -79°; C6-C8-S9-C10 -42° | 1.50
5: C1-C2-O4-O5 -179°; C2-O4-O5-C6 79°; O4-O5-C6-O7 1°; O5-C6-C8-S9 -177°; C6-C8-S9-C10 68° | 1.86

CC(=O)O[C@H]1CC[C@H](Br)CC1

1: C1-C2-O4-C5 179°; C2-O4-C5-C6 158°; O4 on C5 axial; Br9 on C8 axial | 0.00
2: C1-C2-O4-C5 179°; C2-O4-C5-C6 157°; O4 on C5 equatorial; Br9 on C8 equatorial | 0.18
3: C1-C2-O4-C5 179°; C2-O4-C5-C6 162° | 5.97
4: C1-C2-O4-C5 -180°; C2-O4-C5-C6 81° | 6.03
5: C1-C2-O4-C5 11°; C2-O4-C5-C6 86°; O4 on C5 axial; Br9 on C8 axial | 6.89